Vibrations (calculated, isolated molecules, harmonic)

CC(C)[C@H](N)C(=O)NCC1CC1, C9H18N2O:

Frequencies (harmonic, cm-1): 3, 42, 59, 77, 85, 172, 188, 228, 234, 249, 262, 271, 298, 316, 380, 405, 450, 528, 550, 606, 655, 762, 786, 816, 823, 840, 895, 913, 923, 932, 955, 976, 1007, 1046, 1051, 1060, 1080, 1101, 1139, 1141, 1170, 1193, 1204, 1209, 1223, 1226, 1246, 1291, 1296, 1355, 1357, 1374, 1407, 1412, 1424, 1442, 1474, 1492, 1504, 1514, 1516, 1517, 1524, 1554, 1660, 1730, 3016, 3024, 3026, 3042, 3073, 3093, 3098, 3102, 3110, 3119, 3142, 3150, 3166, 3230, 3244, 3508, 3598, 3599
Zero-point energy: 705.6 kJ/mol
Entropy at 298.15 K (vibrations below 60 cm^-1 counted as 60): 491.5 J/(mol K)
Rotational constants (GHz): 2.207, 0.389, 0.367

CC(C)[C@H](N)C(=O)NCF, C6H13FN2O:

Frequencies (harmonic, cm-1): 35, 64, 88, 97, 173, 220, 244, 252, 267, 297, 313, 348, 411, 474, 521, 581, 631, 695, 763, 819, 868, 904, 933, 977, 993, 1018, 1049, 1093, 1140, 1171, 1176, 1210, 1224, 1248, 1295, 1323, 1359, 1374, 1408, 1414, 1426, 1438, 1492, 1505, 1508, 1515, 1518, 1550, 1663, 1764, 3026, 3028, 3042, 3072, 3096, 3097, 3103, 3113, 3121, 3170, 3510, 3598, 3601
Zero-point energy: 522.9 kJ/mol
Entropy at 298.15 K (vibrations below 60 cm^-1 counted as 60): 441.9 J/(mol K)
Rotational constants (GHz): 2.483, 0.690, 0.662

CC(C)[C@H](N)C(=O)NCS, C6H14N2OS:

Frequencies (harmonic, cm-1): 39, 55, 81, 91, 173, 211, 233, 249, 256, 287, 299, 315, 340, 398, 454, 510, 552, 615, 648, 688, 764, 799, 820, 887, 903, 933, 976, 991, 1047, 1072, 1091, 1127, 1172, 1210, 1224, 1242, 1294, 1309, 1334, 1357, 1375, 1408, 1416, 1426, 1464, 1492, 1505, 1514, 1517, 1543, 1661, 1732, 2703, 3025, 3028, 3043, 3070, 3095, 3098, 3103, 3113, 3118, 3163, 3511, 3594, 3601
Zero-point energy: 540.5 kJ/mol
Entropy at 298.15 K (vibrations below 60 cm^-1 counted as 60): 457.4 J/(mol K)
Rotational constants (GHz): 2.600, 0.512, 0.495